**Calculated geometry and vibrations (isolated molecules, Å, at the energy minimum)**

COCCN(C=O)Cc1ccc(N)cc1, C11H16N2O2

31
COCCN(C=O)Cc1ccc(N)cc1
C -3.588 1.548 -1.680
O -2.335 1.081 -1.237
C -1.294 1.498 -2.097
C 0.022 1.006 -1.540
N 0.363 1.635 -0.279
C 1.044 2.802 -0.296
O 1.400 3.387 -1.303
C -0.069 1.020 0.967
C 0.526 -0.347 1.177
C -0.283 -1.474 1.259
C 0.261 -2.740 1.442
C 1.642 -2.905 1.541
N 2.196 -4.164 1.780
C 2.461 -1.775 1.457
C 1.907 -0.518 1.275
H -3.614 2.641 -1.709
H -4.336 1.190 -0.979
H -3.819 1.166 -2.679
H -1.445 1.082 -3.101
H -1.278 2.590 -2.176
H 0.813 1.232 -2.253
H -0.022 -0.072 -1.383
H 1.257 3.181 0.716
H 0.229 1.694 1.772
H -1.157 0.951 0.974
H -1.357 -1.363 1.173
H -0.387 -3.604 1.507
H 1.626 -4.932 1.466
H 3.146 -4.264 1.466
H 3.534 -1.888 1.539
H 2.559 0.343 1.202

Vibrational wavenumbers, cm⁻¹: 14, 23, 42, 55, 86, 105, 147, 182, 232, 235, 273, 279, 296, 337, 341, 377, 407, 413, 416, 497, 544, 572, 625, 649, 692, 747, 784, 824, 831, 849, 858, 872, 950, 973, 976, 1015, 1026, 1034, 1053, 1095, 1113, 1144, 1168, 1187, 1198, 1206, 1229, 1239, 1255, 1277, 1306, 1331, 1341, 1356, 1390, 1402, 1422, 1432, 1462, 1472, 1481, 1485, 1499, 1500, 1512, 1526, 1561, 1636, 1658, 1676, 1737, 2979, 2986, 2998, 3035, 3050, 3055, 3069, 3101, 3127, 3140, 3165, 3168, 3182, 3184, 3569, 3672
Zero-point energy: 7.154 eV
Entropy at 298.15 K (vibrations below 60 cm^-1 counted as 60): 521.5 J/(mol K)
Rotational constants (GHz): 0.960, 0.319, 0.261

N[C@H](O)CCl, C2H6ClNO

11
N[C@H](O)CCl
N -0.605 0.967 -0.864
C 0.238 0.486 0.194
O 1.573 0.193 -0.178
C -0.411 -0.705 0.875
Cl -0.522 -2.087 -0.260
H -0.157 1.741 -1.335
H -0.769 0.239 -1.547
H 0.330 1.274 0.942
H 1.553 -0.596 -0.730
H -1.421 -0.470 1.190
H 0.192 -1.040 1.711

Vibrational wavenumbers, cm⁻¹: 128, 219, 321, 389, 400, 474, 612, 744, 853, 886, 926, 1069, 1133, 1157, 1258, 1277, 1332, 1417, 1446, 1479, 1664, 3081, 3112, 3184, 3510, 3602, 3789
Zero-point energy: 2.446 eV
Entropy at 298.15 K (vibrations below 60 cm^-1 counted as 60): 319.8 J/(mol K)
Rotational constants (GHz): 6.365, 2.663, 2.402